**Tautomeric equilibria, calculated (gas phase, 298.15 K, ±0.4 kcal/mol)**

tautomer A: tautomer B; ΔH (A to B) (kcal/mol); ΔG (A to B) (kcal/mol); B at equilibrium (%)
OC=C1CCCSC1: O=CC1CCCSC1; -8.0; -8.2; >99